**Computed conformers (isolated molecules, atoms numbered as in the SMILES, hydrogens last, from a machine-learned potential, ±0.4 kJ/mol)**

N[C@H](C/C=N\C1CCCCC1)[C@H](NC=O)c1cc([N+](=O)[O-])on1

{"conformer": "1", "shape": "H24-N1-C2-C3 -45°; N1-C2-C3-C4 -178°; C2-C3-C4-N5 -78°; C4-N5-C6-C7 118°; N1-C2-C12-N13 51°; N5 on C6 axial", "relative_energy_kj_per_mol": 0.00}
{"conformer": "2", "shape": "H24-N1-C2-C3 -163°; N1-C2-C3-C4 -52°; C2-C3-C4-N5 -118°; C4-N5-C6-C7 152°; N1-C2-C12-N13 50°; N5 on C6 axial", "relative_energy_kj_per_mol": 3.00}
{"conformer": "3", "shape": "H24-N1-C2-C3 48°; N1-C2-C3-C4 69°; C2-C3-C4-N5 165°; C4-N5-C6-C7 144°; N1-C2-C12-N13 -42°; N5 on C6 equatorial", "relative_energy_kj_per_mol": 11.40}
{"conformer": "4", "shape": "H24-N1-C2-C3 -45°; N1-C2-C3-C4 -56°; C2-C3-C4-N5 -134°; C4-N5-C6-C7 -64°; N1-C2-C12-N13 49°; N5 on C6 equatorial", "relative_energy_kj_per_mol": 17.31}

N[C@H](C/C=N\C1CCCCC1)[C@@H](NC=O)c1cc([N+](=O)[O-])on1

{"conformer": "1", "shape": "H24-N1-C2-C3 -70°; N1-C2-C3-C4 -180°; C2-C3-C4-N5 -77°; C4-N5-C6-C7 115°; N1-C2-C12-N13 -56°; N5 on C6 equatorial", "relative_energy_kj_per_mol": 0.00}
{"conformer": "2", "shape": "H24-N1-C2-C3 -174°; N1-C2-C3-C4 -67°; C2-C3-C4-N5 100°; C4-N5-C6-C7 -140°; N1-C2-C12-N13 177°; N5 on C6 equatorial", "relative_energy_kj_per_mol": 5.76}
{"conformer": "3", "shape": "H24-N1-C2-C3 42°; N1-C2-C3-C4 171°; C2-C3-C4-N5 151°; C4-N5-C6-C7 -114°; N1-C2-C12-N13 -61°; N5 on C6 equatorial", "relative_energy_kj_per_mol": 10.05}
{"conformer": "4", "shape": "H24-N1-C2-C3 -175°; N1-C2-C3-C4 169°; C2-C3-C4-N5 -76°; C4-N5-C6-C7 -114°; N1-C2-C12-N13 176°; N5 on C6 axial", "relative_energy_kj_per_mol": 13.68}
{"conformer": "5", "shape": "H24-N1-C2-C3 -165°; N1-C2-C3-C4 -65°; C2-C3-C4-N5 -115°; C4-N5-C6-C7 143°; N1-C2-C12-N13 55°; N5 on C6 axial", "relative_energy_kj_per_mol": 17.03}